## Vibrations of O=S(=O)([C@H]1CC[C@H]2CCO[C@@H]2O1)[C@H]1OCC[C@H]2CC[C@H]21, C14H22O5S, calculated (isolated molecules, harmonic)

Frequencies (harmonic, cm-1): 29, 35, 65, 73, 94, 117, 130, 175, 184, 201, 219, 232, 260, 287, 302, 314, 326, 362, 368, 390, 439, 456, 503, 512, 559, 574, 590, 640, 667, 687, 718, 758, 778, 810, 821, 843, 865, 877, 893, 906, 911, 946, 947, 951, 977, 983, 990, 993, 1019, 1031, 1090, 1090, 1100, 1108, 1121, 1133, 1138, 1144, 1157, 1168, 1179, 1196, 1200, 1205, 1218, 1227, 1237, 1250, 1264, 1266, 1267, 1287, 1289, 1293, 1308, 1316, 1337, 1346, 1350, 1351, 1358, 1374, 1380, 1380, 1384, 1397, 1404, 1408, 1438, 1446, 1480, 1487, 1492, 1503, 1507, 1508, 1509, 1536, 2994, 2996, 3003, 3022, 3042, 3045, 3056, 3057, 3060, 3062, 3069, 3080, 3085, 3094, 3096, 3099, 3104, 3110, 3119, 3120, 3127, 3145
Zero-point energy: 945.2 kJ/mol
Entropy at 298.15 K (vibrations below 60 cm^-1 counted as 60): 563.7 J/(mol K)
Rotational constants (GHz): 0.623, 0.205, 0.191